# Conformers (calculated, gas phase, atoms numbered as in the SMILES, hydrogens last, from a machine-learned potential, ±0.4 kJ/mol)

## Nc1ccc(C(=O)C[SiH3])cc1

conformer: shape | ΔE (kJ/mol)
- 1: H12-N1-C2-C3 -158°; C4-C5-C6-O7 177°; C5-C6-C8-Si9 87° | 0.00
- 2: H12-N1-C2-C3 -24°; C4-C5-C6-O7 1°; C5-C6-C8-Si9 179° | 1.48

## CO[C@](O)(Cc1ccc([N+](=O)[O-])cc1)N(C)C

- 1: C1-O2-C3-O4 -60°; O2-C3-O4-H21 -64°; O2-C3-C5-C6 68°; C3-C5-C6-C7 -83°; C8-C9-N10-O11 180° | 0.00
- 2: C1-O2-C3-O4 -53°; O2-C3-O4-H21 83°; O2-C3-C5-C6 62°; C3-C5-C6-C7 -87°; C8-C9-N10-O11 -179° | 1.83
- 3: C1-O2-C3-O4 -53°; O2-C3-O4-H21 85°; O2-C3-C5-C6 -63°; C3-C5-C6-C7 -114°; C8-C9-N10-O11 180° | 4.79
- 4: C1-O2-C3-O4 -56°; O2-C3-O4-H21 82°; O2-C3-C5-C6 -177°; C3-C5-C6-C7 -67°; C8-C9-N10-O11 1° | 6.33
- 5: C1-O2-C3-O4 -171°; O2-C3-O4-H21 -18°; O2-C3-C5-C6 51°; C3-C5-C6-C7 -98°; C8-C9-N10-O11 0° | 9.79

## NC(=O)[C@H]1CCCO[C@]2(S)CC[C@@H]([N+](=O)[O-])CO[C@]2(Br)C1

- 1: H22-N1-C2-O3 -171°; N1-C2-C4-C5 167°; O8-C9-S10-H31 -45°; C12-C13-N14-O15 -127°; hydrogen bond N1-H···O18 2.18 Å | 0.00
- 2: H22-N1-C2-O3 -9°; N1-C2-C4-C5 166°; O8-C9-S10-H31 -48°; C12-C13-N14-O15 -84°; hydrogen bond N1-H···O18 2.28 Å | 6.05
- 3: H22-N1-C2-O3 -9°; N1-C2-C4-C5 168°; O8-C9-S10-H31 -47°; C12-C13-N14-O15 -127°; hydrogen bond N1-H···O18 2.14 Å | 12.87
- 4: H22-N1-C2-O3 176°; N1-C2-C4-C5 -72°; O8-C9-S10-H31 -45°; C12-C13-N14-O15 -122° | 14.67
- 5: H22-N1-C2-O3 176°; N1-C2-C4-C5 -73°; O8-C9-S10-H31 -165°; C12-C13-N14-O15 36° | 17.05

## NC(=O)[C@H]1CCCO[C@@]2(S)CC[C@H]([N+](=O)[O-])CO[C@]2(Br)C1

- 1: H22-N1-C2-O3 -6°; N1-C2-C4-C5 120°; O8-C9-S10-H31 34°; C12-C13-N14-O15 -65° | 0.00
- 2: H22-N1-C2-O3 -9°; N1-C2-C4-C5 173°; O8-C9-S10-H31 77°; C12-C13-N14-O15 -64°; hydrogen bond N1-H···O18 2.19 Å | 4.74
- 3: H22-N1-C2-O3 -171°; N1-C2-C4-C5 91°; O8-C9-S10-H31 -167°; C12-C13-N14-O15 111° | 6.87
- 4: H22-N1-C2-O3 177°; N1-C2-C4-C5 148°; O8-C9-S10-H31 -171°; C12-C13-N14-O15 -37° | 7.88
- 5: H22-N1-C2-O3 -173°; N1-C2-C4-C5 -50°; O8-C9-S10-H31 -169°; C12-C13-N14-O15 -65° | 11.77

## NC(=O)[C@H]1CCCO[C@@]2(S)CC[C@H]([N+](=O)[O-])CO[C@@]2(Br)C1

- 1: H22-N1-C2-O3 -9°; N1-C2-C4-C5 155°; O8-C9-S10-H31 -43°; C12-C13-N14-O15 -100° | 0.00
- 2: H22-N1-C2-O3 -3°; N1-C2-C4-C5 -87°; O8-C9-S10-H31 163°; C12-C13-N14-O15 90°; hydrogen bond N1-H···O18 2.04 Å | 2.54
- 3: H22-N1-C2-O3 4°; N1-C2-C4-C5 97°; O8-C9-S10-H31 68°; C12-C13-N14-O15 83° | 2.85
- 4: H22-N1-C2-O3 -10°; N1-C2-C4-C5 144°; O8-C9-S10-H31 75°; C12-C13-N14-O15 -100° | 4.08
- 5: H22-N1-C2-O3 -4°; N1-C2-C4-C5 -16°; O8-C9-S10-H31 68°; C12-C13-N14-O15 -102° | 12.68

## CN(CC(F)(F)F)c1nn[nH]n1

- 1: C1-N2-C3-C4 -68°; N2-C3-C4-F5 66°; C1-N2-C8-N9 175° | 0.00
- 2: C1-N2-C3-C4 -70°; N2-C3-C4-F5 65°; C1-N2-C8-N9 -10° | 1.49
- 3: C1-N2-C3-C4 93°; N2-C3-C4-F5 -179°; C1-N2-C8-N9 169° | 2.14
- 4: C1-N2-C3-C4 96°; N2-C3-C4-F5 180°; C1-N2-C8-N9 -15° | 2.86